Heats of reaction (computed, isolated molecules, 298.15 K, machine-learned potential, ±2 kJ/mol)

reaction	type	ΔH (kJ/mol)
COC1CCC(CN)C1 + ClCl -> COC1CC(Cl)C(CN)C1 + Cl	chlorination of a saturated carbon	-135.5
COC1CCC(CN)C1 + ClCl -> COC1CC(CN)CC1Cl + Cl	chlorination of a saturated carbon	-132.1
COC1CCC(CN)C1 + C -> CN + COC1CCC(C)C1	exchange of groups with methane	19.1
COCC(C)(C)Br + ClCl -> COC(Cl)C(C)(C)Br + Cl	chlorination of a saturated carbon	-136.4
COCC(C)(C)Br + Cl -> COCC(C)(C)Cl + Br	exchange of bromine for chlorine	6.6
COCC(C)(C)Br + C -> CC(C)(C)Br + COC	exchange of groups with methane	22.1
COCC(C)(C)Br -> COC=C(C)C + Br	loss of hydrogen bromide	69.3
NC=CCC(F)F + C=CC=C -> NC1CC=CCC1CC(F)F	Diels-Alder reaction with 1,3-butadiene	-145.9
NC=CCC(F)F + O -> NC(O)CCC(F)F	addition of water to the C=C bond	-43.0
NC=CCC(F)F + Cl -> NCC(Cl)CC(F)F	addition of hydrogen chloride to the C=C bond	-43.0
COCNC(=O)CS + ClCl -> COC(Cl)NC(=O)CS + Cl	chlorination of a saturated carbon	-125.3
COCNC(=O)CS + C -> CCS + COCNC=O	exchange of groups with methane	42.5
COCNC(=O)CS + O -> COCN + O=C(O)CS	hydrolysis of the C(=O)-N bond	27.5
COCNC(=O)CS + C -> COCNC(C)=O + CS	exchange of groups with methane	13.6
CSCN + OO -> CS(=O)CN + O	oxidation of the sulfur atom with hydrogen peroxide	-220.7
CSCN + ClCl -> NCSCCl + Cl	chlorination of a saturated carbon	-115.7
CSCN + ClCl -> CSC(N)Cl + Cl	chlorination of a saturated carbon	-132.7
CC(C)(C)CC(F)CO -> C=C(F)CC(C)(C)C + O	loss of water	29.6
CC(C)(C)CC(F)CO + ClCl -> CC(C)(C)CC(F)(Cl)CO + Cl	chlorination of a saturated carbon	-123.3
CC(C)(C)CC(F)CO -> CC(C)(C)CC(F)C=O + [H][H]	loss of hydrogen from the alcohol	86.3
CC(C)(C)CC(F)CO + C -> CC(C)(C)CCF + CCO	exchange of groups with methane	31.6